Relaxed molecules: calculated positions (Å); atoms in no particular order

20
C8H7BO4
H -2.395 -1.335 -0.058
H 2.743 -2.445 -3.051
C 1.855 -2.211 -2.491
H 2.359 -0.362 -1.295
H -2.764 0.747 1.696
C 0.688 -2.899 -2.516
O -0.226 -2.326 -1.686
C 0.384 -1.248 -1.123
H 0.356 -3.774 -3.042
H 1.218 3.668 2.399
C -0.400 -0.473 -0.200
O 1.005 2.899 1.870
B -0.271 2.438 2.007
H -0.947 3.764 3.304
C -1.873 0.498 1.145
O -1.227 2.994 2.811
C -1.688 -0.581 0.238
O 0.215 0.587 0.369
C 1.662 -1.128 -1.580
C -0.697 1.190 1.203

Bonds of each atom but hydrogen, with their lengths:
C3: H2 1.076, C6 1.355, C19 1.428
C6: C3 1.355, O7 1.361, H9 1.074
O7: C6 1.361, C8 1.361
C8: O7 1.361, C11 1.438, C19 1.363
C11: C8 1.438, C17 1.365, O18 1.351
O12: H10 0.957, B13 1.364
B13: O12 1.364, O16 1.367, C20 1.544
C15: H5 1.077, C17 1.422, C20 1.366
O16: B13 1.367, H14 0.956
C17: H1 1.075, C11 1.365, C15 1.422
O18: C11 1.351, C20 1.375
C19: C3 1.428, H4 1.074, C8 1.363
C20: B13 1.544, C15 1.366, O18 1.375

Aromatic bonds: C3:C6, C3:C19, C6:O7, O7:C8, C8:C19, C11:C17, C11:O18, C15:C17, C15:C20, O18:C20

SMILES: OB(O)c1ccc(-c2ccco2)o1

Atoms in the order of the SMILES: O16, B13, O12, C20, C15, C17, C11, C8, C19, C3, C6, O7, O18

---

17
C6H9FO
H -0.529 2.987 0.560
H 1.203 0.219 -1.014
H -1.644 1.407 -0.662
F 0.595 3.152 2.229
H -0.139 -2.870 0.726
C 0.780 1.307 0.823
C 0.392 0.506 -0.357
H -1.183 -0.635 0.714
C -0.941 0.686 -1.049
C -0.689 -0.540 -0.249
H -0.945 0.559 -2.121
C 0.274 -2.643 -0.261
O -0.548 -1.725 -0.956
H 0.311 -3.552 -0.853
C 0.229 2.473 1.128
H 1.548 0.917 1.479
H 1.284 -2.246 -0.136

Bonds of each atom but hydrogen, with their lengths:
F4: C15 1.344
C6: C7 1.478, C15 1.325, H16 1.083
C7: H2 1.082, C6 1.478, C9 1.513, C10 1.508
C9: H3 1.079, C7 1.513, C10 1.485, H11 1.080
C10: C7 1.508, H8 1.086, C9 1.485, O13 1.387
C12: H5 1.094, O13 1.415, H14 1.085, H17 1.092
O13: C10 1.387, C12 1.415
C15: H1 1.078, F4 1.344, C6 1.325

Double bond: C6=C15

SMILES: CO[C@@H]1C[C@H]1/C=C/F

Atoms in the order of the SMILES: C12, O13, C10, C9, C7, C6, C15, F4

---

29
C9H16N2O2
H 1.365 0.139 -0.998
H -3.315 1.988 -0.406
C 0.323 0.400 0.736
C -2.730 -0.226 0.939
H -2.498 -1.224 1.299
C -0.729 1.199 -0.021
H 2.689 -0.423 1.505
H -4.290 -0.918 -0.436
H -1.036 2.001 0.658
C 3.544 -0.980 -0.379
O 0.238 0.215 1.942
C -4.020 -0.018 0.114
H -0.982 1.959 -1.897
N -0.215 1.676 -1.303
H -2.669 0.470 1.774
O 3.507 -0.487 -1.485
H 0.377 2.487 -1.177
H 2.047 -1.895 0.822
C 2.368 -0.880 0.565
C 4.744 -1.724 0.137
H -3.432 0.958 -1.850
C -1.931 0.306 -0.268
H -1.638 -0.513 -0.930
H 4.455 -2.723 0.462
H 5.499 -1.788 -0.639
C -3.234 0.966 -0.780
H 5.151 -1.207 1.006
H -4.898 0.361 0.632
N 1.310 -0.117 -0.023

Bonds of each atom but hydrogen, with their lengths:
C3: C6 1.523, O11 1.223, N29 1.348
C4: H5 1.086, C12 1.545, H15 1.089, C22 1.542
C6: C3 1.523, H9 1.095, N14 1.461, C22 1.518
C10: O16 1.211, C19 1.511, C20 1.503
O11: C3 1.223
C12: C4 1.545, H8 1.089, C26 1.544, H28 1.088
N14: C6 1.461, H13 1.011, H17 1.012
O16: C10 1.211
C19: H7 1.093, C10 1.511, H18 1.095, N29 1.431
C20: C10 1.503, H24 1.090, H25 1.085, H27 1.090
C22: C4 1.542, C6 1.518, H23 1.093, C26 1.548
C26: H2 1.091, C12 1.544, H21 1.088, C22 1.548
N29: H1 1.010, C3 1.348, C19 1.431

Double bonds: C3=O11, C10=O16

SMILES: CC(=O)CNC(=O)[C@@H](N)C1CCC1

Atoms in the order of the SMILES: C20, C10, O16, C19, N29, C3, O11, C6, N14, C22, C26, C12, C4